Effects of one substituent (calculated, gas phase, 298.15 K, machine-learned potential, ±0.6 kcal/mol)

Bond dissociation enthalpy

substituent	molecule	product	bond dissociation enthalpy (kcal/mol)
2-thienyl	Nc1ccc(CC(=O)Cc2cccs2)cc1	Nc1ccc(CC(=O)[CH]c2cccs2)cc1 + [H]	80.5
4-fluorophenyl	Nc1ccc(CC(=O)Cc2ccc(F)cc2)cc1	Nc1ccc(CC(=O)[CH]c2ccc(F)cc2)cc1 + [H]	84.7
4-pyridyl	Nc1ccc(CC(=O)Cc2ccncc2)cc1	Nc1ccc(CC(=O)[CH]c2ccncc2)cc1 + [H]	86.9
carbamoyl	NC(=O)CC(=O)Cc1ccc(N)cc1	NC(=O)[CH]C(=O)Cc1ccc(N)cc1 + [H]	91.1
H	CC(=O)Cc1ccc(N)cc1	[CH2]C(=O)Cc1ccc(N)cc1 + [H]	96.3

Imine formation with methylamine with CN

substituent	molecule	product	reaction enthalpy (kcal/mol)
nitro	CCc1cccc(C(=O)C[N+](=O)[O-])c1	CCc1cccc(C(C[N+](=O)[O-])=NC)c1 + O	-2.2
chloro	CCc1cccc(C(=O)CCl)c1	CCc1cccc(C(CCl)=NC)c1 + O	-1.0
vinyl	C=CCC(=O)c1cccc(CC)c1	C=CCC(=NC)c1cccc(CC)c1 + O	-0.5
methylthio	CCc1cccc(C(=O)CSC)c1	CCc1cccc(C(CSC)=NC)c1 + O	0.1
hydroxymethyl	CCc1cccc(C(=O)CCO)c1	CCc1cccc(C(CCO)=NC)c1 + O	0.3

Proton affinity

substituent	molecule	product	proton affinity (kcal/mol)
mercapto	CN(CS)C(=O)CC(N)=O	CN(CS)C(=[OH+])CC(N)=O	222.6
ethynyl	C#CCN(C)C(=O)CC(N)=O	C#CCN(C)C(=[OH+])CC(N)=O	225.2
acetyl	CC(=O)CN(C)C(=O)CC(N)=O	CC(=O)CN(C)C(=[OH+])CC(N)=O	225.9
amino	CN(CN)C(=O)CC(N)=O	CN(CN)C(=[OH+])CC(N)=O	227.0
methyl	CCN(C)C(=O)CC(N)=O	CCN(C)C(=[OH+])CC(N)=O	227.1